**Computed tautomeric equilibria (gas phase, 298.15 K, ±0.4 kcal/mol)**

{"tautomer_a": "CC(C)c1ncc(C=O)cn1", "tautomer_b": "CC(C)=c1ncc(=CO)cn1", "delta_h_a_to_b_kcal_per_mol": 23.8, "delta_g_a_to_b_kcal_per_mol": 23.6}
{"tautomer_a": "CC(C)c1ncc(C=O)cn1", "tautomer_b": "CC(C)=C1N=CC(C=O)C=N1", "delta_h_a_to_b_kcal_per_mol": 27.2, "delta_g_a_to_b_kcal_per_mol": 26.8}
{"tautomer_a": "C=Cc1cc[nH]c(=O)c1", "tautomer_b": "C=Cc1ccnc(O)c1", "delta_h_a_to_b_kcal_per_mol": -0.2, "delta_g_a_to_b_kcal_per_mol": -0.1}
{"tautomer_a": "C=Cc1ccc(C(C)=O)cn1", "tautomer_b": "C=Cc1ccc(C(=C)O)cn1", "delta_h_a_to_b_kcal_per_mol": 12.1, "delta_g_a_to_b_kcal_per_mol": 12.5}
{"tautomer_a": "COC(=O)C(O)CO", "tautomer_b": "COC(O)C(=O)CO", "delta_h_a_to_b_kcal_per_mol": 15.8, "delta_g_a_to_b_kcal_per_mol": 15.3}
{"tautomer_a": "COC(=O)C(O)CO", "tautomer_b": "COC(O)=C(O)CO", "delta_h_a_to_b_kcal_per_mol": 27.3, "delta_g_a_to_b_kcal_per_mol": 26.7}
{"tautomer_a": "COC(=O)C(O)CO", "tautomer_b": "COC(O)C(O)=CO", "delta_h_a_to_b_kcal_per_mol": 23.5, "delta_g_a_to_b_kcal_per_mol": 23.4}
{"tautomer_a": "COC(=O)C(O)CO", "tautomer_b": "COC(O)C(O)C=O", "delta_h_a_to_b_kcal_per_mol": 16.4, "delta_g_a_to_b_kcal_per_mol": 16.6}
{"tautomer_a": "C=C(C)C1NC(=O)C1OC(C)=O", "tautomer_b": "C=C(C)C1N=C(O)C1OC(C)=O", "delta_h_a_to_b_kcal_per_mol": 14.4, "delta_g_a_to_b_kcal_per_mol": 15.1}
{"tautomer_a": "C=C(C)C1NC(=O)C1OC(C)=O", "tautomer_b": "C=C(O)OC1C(=O)NC1C(=C)C", "delta_h_a_to_b_kcal_per_mol": 24.8, "delta_g_a_to_b_kcal_per_mol": 26.0}
{"tautomer_a": "C=C(C)C1NC(=O)C1OC(C)=O", "tautomer_b": "C=C(C)C1NC(O)=C1OC(C)=O", "delta_h_a_to_b_kcal_per_mol": 27.7, "delta_g_a_to_b_kcal_per_mol": 28.1}
{"tautomer_a": "C=C(C)C1NC(=O)C1OC(C)=O", "tautomer_b": "C=C(O)OC1=C(O)NC1C(=C)C", "delta_h_a_to_b_kcal_per_mol": 58.8, "delta_g_a_to_b_kcal_per_mol": 59.7}
{"tautomer_a": "O=CCC(O)OC(F)(F)F", "tautomer_b": "OC=CC(O)OC(F)(F)F", "delta_h_a_to_b_kcal_per_mol": 9.0, "delta_g_a_to_b_kcal_per_mol": 9.3}
{"tautomer_a": "CSCC(=O)C(=O)O", "tautomer_b": "CSC=C(O)C(=O)O", "delta_h_a_to_b_kcal_per_mol": 2.6, "delta_g_a_to_b_kcal_per_mol": 2.9}
{"tautomer_a": "CNC(=O)NCBr", "tautomer_b": "CNC(O)=NCBr", "delta_h_a_to_b_kcal_per_mol": 13.3, "delta_g_a_to_b_kcal_per_mol": 13.6}
{"tautomer_a": "CNC(=O)NCBr", "tautomer_b": "CN=C(O)NCBr", "delta_h_a_to_b_kcal_per_mol": 16.1, "delta_g_a_to_b_kcal_per_mol": 16.3}